Calculated positions (bohr) and forces (hartree/bohr, ±0.00018), a distorted molecule. Atoms in the order of the SMILES, hydrogens last

O=C[C@@H](O)/C=C\OC(F)(F)F

Energy above the relaxed shape: 0.0125 hartree

{"atoms": ["O", "C", "C", "O", "C", "C", "O", "C", "F", "F", "F", "H", "H", "H", "H", "H"],
 "positions": [[0.183, 6.19, 1.434], [0.319, 3.912, 1.4], [-1.712, 2.334, 0.018], [-3.471, 4.062, -1.012], [-0.325, 0.796, -1.973], [0.574, -1.378, -1.539], [0.574, -2.472, 0.809], [1.385, -4.884, 1.097], [3.786, -5.106, 0.41], [-0.017, -6.439, -0.312], [1.128, -5.565, 3.463], [1.898, 2.887, 2.26], [-2.507, 1.055, 1.441], [-3.075, 5.705, -0.562], [-0.278, 1.564, -3.835], [1.555, -2.538, -3.009]],
 "forces": [[0.003, -0.0027, 0.0027], [-0.0095, 0.0004, -0.0071], [0.0185, 0.0263, 0.0037], [-0.0146, -0.0628, -0.0153], [-0.0498, 0.0708, 0.004], [0.0556, -0.0934, -0.0197], [-0.0068, 0.005, 0.0258], [-0.0108, 0.0065, -0.0155], [0.0009, -0.0051, -0.0003], [0.0064, -0.0031, -0.0019], [0.0023, 0.0047, 0.0033], [0.0016, -0.0019, 0.0019], [-0.006, 0.0027, -0.004], [0.0179, 0.0361, 0.0161], [0.0024, 0.0035, -0.0082], [-0.0112, 0.0132, 0.0145]]}

Bond to hydrogen, length, relaxed length, force on H away from its neighbour:
C2–H12 2.070 2.078 0.0030
C3–H13 2.072 2.073 -0.0021
O4–H14 1.749 1.826 0.0421
C5–H15 2.015 2.039 0.0090
C6–H16 2.114 2.039 -0.0225